Enthalpies of homolysis, computed (isolated molecules, 298.15 K, ±0.5 kcal/mol)

COC(=O)C1CCCC1CO

bond: radicals formed, enthalpy of homolysis (kcal/mol)
- C-C: COC(=O)C1[CH]CCC1 + [CH2]O, 85.2
- C-O: [CH3] + [O]C(=O)C1CCCC1CO, 88.3
- C-H: COC(=O)[C]1CCCC1CO + [H], 90.5
- C-C: CO[C]=O + OCC1[CH]CCC1, 92.4
- C-H: COC(=O)C1CCCC1[CH]O + [H], 93.5
- C-H: COC(=O)C1CCC[C]1CO + [H], 95.0
- C-O: [CH2]C1CCCC1C(=O)OC + [OH], 95.8
- C-H: COC(=O)C1CC[CH]C1CO + [H], 96.9
- C-H: COC(=O)C1[CH]CCC1CO + [H], 96.9
- C-H: COC(=O)C1C[CH]CC1CO + [H], 97.4
- C-H: [CH2]OC(=O)C1CCCC1CO + [H], 99.7
- C-O: C[O] + O=[C]C1CCCC1CO, 101.0
- O-H: COC(=O)C1CCCC1C[O] + [H], 106.0

COC(=O)C1CCCC1F

- C-O: [CH3] + [O]C(=O)C1CCCC1F, 88.4
- C-C: CO[C]=O + FC1[CH]CCC1, 90.7
- C-H: COC(=O)[C]1CCCC1F + [H], 91.8
- C-H: COC(=O)C1[CH]CCC1F + [H], 97.2
- C-H: COC(=O)C1C[CH]CC1F + [H], 97.5
- C-H: COC(=O)C1CC[CH]C1F + [H], 98.4
- C-H: COC(=O)C1CCC[C]1F + [H], 99.0
- C-H: [CH2]OC(=O)C1CCCC1F + [H], 99.5
- C-O: C[O] + O=[C]C1CCCC1F, 100.7
- C-F: COC(=O)C1[CH]CCC1 + [F], 112.3